# Calculated conformers (gas phase, atoms numbered as in the SMILES, hydrogens last, ±0.1 kcal/mol)

## CN(C)[C@@H]1CC[C@H]1B(O)O

conformer: shape | relative energy (kcal/mol)
1: C1-N2-C4-C5 -65°; C6-C7-B8-O9 -122°; C7-B8-O9-H23 0°; C7-B8-O10-H24 -180° | 0.00
2: C1-N2-C4-C5 -67°; C6-C7-B8-O9 97°; C7-B8-O9-H23 3°; C7-B8-O10-H24 177° | 0.13
3: C1-N2-C4-C5 -67°; C6-C7-B8-O9 133°; C7-B8-O9-H23 -179°; C7-B8-O10-H24 1° | 0.39
4: C1-N2-C4-C5 48°; C6-C7-B8-O9 -96°; C7-B8-O9-H23 176°; C7-B8-O10-H24 -177° | 6.65

## C[S@@](=O)CC(=O)/C=C\c1ccncc1

1: C1-S2-C4-C5 -55°; S2-C4-C5-O6 98°; C4-C5-C7-C8 -142°; C7-C8-C9-C10 148° | 0.00
2: C1-S2-C4-C5 -63°; S2-C4-C5-O6 90°; C4-C5-C7-C8 -13°; C7-C8-C9-C10 96° | 0.14
3: C1-S2-C4-C5 -52°; S2-C4-C5-O6 100°; C4-C5-C7-C8 -160°; C7-C8-C9-C10 -149° | 0.30
4: C1-S2-C4-C5 -54°; S2-C4-C5-O6 99°; C4-C5-C7-C8 -157°; C7-C8-C9-C10 32° | 0.31